# Proton affinities, computed (gas phase, 298.15 K, from a machine-learned potential, ±0.02 eV)

## C#Cc1ccnc(SC)c1

ion formed: atom, proton affinity (eV)
C#Cc1cc[nH+]c(SC)c1: N, 9.703
C#Cc1ccnc([SH+]C)c1: S, 8.606

## C[Si](C)(C)C1CCC(NS(=O)(=O)c2nc3ccncc3[nH]2)C1

C[Si](C)(C)C1CCC(NS(=O)(=O)c2nc3cc[nH+]cc3[nH]2)C1: N, 9.843
C[Si](C)(C)C1CCC(NS(=O)(=O)c2[nH]c3cnccc3[nH+]2)C1: N, 9.518
C[Si](C)(C)C1CCC(NS(=O)(=[OH+])c2nc3ccncc3[nH]2)C1: O, 8.412

## CC1C=CC(B(O)O)C=C1

CC1C=CC(B(O)[OH2+])C=C1: O, 8.121